**Computed bond dissociation enthalpies of CCOC1COSC1 (gas phase, 298.15 K, machine-learned potential, ±0.5 kcal/mol)**

| bond | radicals formed | bond dissociation enthalpy (kcal/mol) |
| --- | --- | --- |
| C-H | [CH2]COC1COSC1 + [H] | 102.7 |
| C-H | CCO[C]1COSC1 + [H] | 95.4 |
| C-H | CCOC1[CH]OSC1 + [H] | 95.0 |
| C-H | C[CH]OC1COSC1 + [H] | 94.7 |
| C-H | CCOC1[CH]SOC1 + [H] | 89.4 |
| C-C | [CH3] + [CH2]OC1COSC1 | 87.3 |
| C-O | [CH2]C + [O]C1COSC1 | 86.3 |
| C-O | CC[O] + [CH]1COSC1 | 84.8 |